Computed proton affinities of NCC1CCN(O)C(=O)C1 (gas phase, 298.15 K, machine-learned potential, ±0.02 eV)

ion formed: atom; proton affinity (eV)
[NH3+]CC1CCN(O)C(=O)C1: N; 9.480
NCC1CCN(O)C(=[OH+])C1: O; 9.465